Electron affinities of radicals (computed, isolated molecules, 298.15 K, ±0.6 kcal/mol)

radical	anion	electron affinity (kcal/mol)
[NH]CCOC(=O)c1cccc(-c2ccccc2)c1	[NH-]CCOC(=O)c1cccc(-c2ccccc2)c1	25.1
CC#CCC(=N)OCC[O]	CC#CCC(=N)OCC[O-]	54.8